## Calculated enthalpies of homolysis of CCCNC(=O)CC1CC1 (isolated molecules, 298.15 K, machine-learned potential, ±0.5 kcal/mol)

bond: radicals formed, enthalpy of homolysis (kcal/mol)
C-C: [CH3] (methyl radical) + [CH2]CNC(=O)CC1CC1, 90.4
C-C: [CH2]C (ethyl radical) + [CH2]NC(=O)CC1CC1, 82.7
C-N: [CH2]CC + [NH]C(=O)CC1CC1, 96.7
C-N: CCC[NH] + O=[C]CC1CC1, 97.1
C-C: CCCN[C]=O + [CH2]C1CC1, 85.2
C-C: [CH2]C(=O)NCCC + [CH]1CC1, 95.6
C-H: [CH2]CCNC(=O)CC1CC1 + [H] (hydrogen atom), 101.3
C-H: C[CH]CNC(=O)CC1CC1 + [H] (hydrogen atom), 99.6
C-H: CC[CH]NC(=O)CC1CC1 + [H] (hydrogen atom), 94.4
N-H: CCC[N]C(=O)CC1CC1 + [H] (hydrogen atom), 108.1
C-H: CCCNC(=O)[CH]C1CC1 + [H] (hydrogen atom), 91.6
C-H: CCCNC(=O)C[C]1CC1 + [H] (hydrogen atom), 106.1
C-H: CCCNC(=O)CC1[CH]C1 + [H] (hydrogen atom), 109.0